**Deprotonation enthalpies (computed, isolated molecules, 298.15 K, from a machine-learned potential, ±0.5 kcal/mol)**

**CC(=O)c1cncc(C(F)(F)F)c1**

| ion formed | atom | deprotonation enthalpy (kcal/mol) |
| --- | --- | --- |
| [CH2-]C(=O)c1cncc(C(F)(F)F)c1 | C | 350.6 |

**CN(C)CNC(=O)CC=[N+]=[N-]**

| ion formed | atom | deprotonation enthalpy (kcal/mol) |
| --- | --- | --- |
| CN(C)C[N-]C(=O)CC=[N+]=[N-] | N | 350.6 |
| CN(C)CNC(=O)[CH-]C=[N+]=[N-] | C | 360.8 |

**Sc1nc2ccc(Cl)cc2[nH]1**

| ion formed | atom | deprotonation enthalpy (kcal/mol) |
| --- | --- | --- |
| [S-]c1nc2ccc(Cl)cc2[nH]1 | S | 322.7 |
| Sc1nc2ccc(Cl)cc2[n-]1 | N | 329.1 |